**Conformers (computed, gas phase, atoms numbered as in the SMILES, hydrogens last, ±0.1 kcal/mol)**

O=C(O)OCc1noc(Br)n1

conformer,shape,energy above the lowest (kcal/mol)
1,O1-C2-O3-H12 1°; O1-C2-O4-C5 -3°; C2-O4-C5-C6 -79°; O4-C5-C6-N7 -1°,0.00
2,O1-C2-O3-H12 0°; O1-C2-O4-C5 0°; C2-O4-C5-C6 -174°; O4-C5-C6-N7 -113°,0.16
3,O1-C2-O3-H12 1°; O1-C2-O4-C5 -1°; C2-O4-C5-C6 -66°; O4-C5-C6-N7 149°,0.44
4,O1-C2-O3-H12 179°; O1-C2-O4-C5 -1°; C2-O4-C5-C6 -172°; O4-C5-C6-N7 -114°,1.37
5,O1-C2-O3-H12 0°; O1-C2-O4-C5 4°; C2-O4-C5-C6 99°; O4-C5-C6-N7 -67°,1.74

14
O=C(O)OCc1noc(Br)n1 conformer 1, 0.00 kcal/mol
O -0.947 -1.906 0.795
C -0.021 -1.551 1.470
O 0.798 -2.348 2.157
O 0.359 -0.287 1.682
C -0.402 0.674 0.967
C 0.031 0.774 -0.457
N 0.999 0.069 -0.965
O 1.036 0.499 -2.305
C 0.077 1.415 -2.409
Br -0.156 2.207 -4.056
N -0.587 1.645 -1.327
H 0.503 -3.247 1.982
H -0.229 1.623 1.466
H -1.462 0.433 0.999

14
O=C(O)OCc1noc(Br)n1 conformer 2, 0.16 kcal/mol
O -2.876 -0.707 0.805
C -2.338 0.342 0.577
O -2.887 1.549 0.730
O -1.094 0.502 0.129
C -0.400 -0.735 -0.064
C 0.998 -0.389 -0.423
N 1.477 -0.638 -1.609
O 2.799 -0.179 -1.527
C 2.933 0.293 -0.287
Br 4.574 0.989 0.174
N 1.882 0.199 0.454
H -3.781 1.394 1.051
H -0.425 -1.316 0.855
H -0.862 -1.305 -0.867

14
O=C(O)OCc1noc(Br)n1 conformer 3, 0.44 kcal/mol
O 0.081 -1.978 0.398
C 1.118 -1.588 -0.065
O 1.917 -2.275 -0.882
O 1.672 -0.395 0.154
C 0.910 0.451 1.010
C -0.394 0.844 0.396
N -1.444 1.071 1.131
O -2.417 1.453 0.191
C -1.808 1.390 -0.990
Br -2.807 1.820 -2.477
N -0.569 1.032 -0.956
H 1.484 -3.123 -1.025
H 1.534 1.328 1.150
H 0.722 -0.029 1.967

14
O=C(O)OCc1noc(Br)n1 conformer 4, 1.37 kcal/mol
O -1.126 2.620 1.433
C -1.614 1.856 0.659
O -2.810 2.018 0.093
O -1.048 0.708 0.229
C 0.251 0.468 0.781
C 0.804 -0.713 0.073
N 1.028 -1.835 0.697
O 1.549 -2.665 -0.306
C 1.562 -1.918 -1.411
Br 2.194 -2.709 -2.950
N 1.127 -0.714 -1.266
H -2.973 1.277 -0.499
H 0.176 0.266 1.846
H 0.880 1.341 0.620

O=C(O)ON(/C=N/O)c1ccncc1

conformer,shape,energy above the lowest (kcal/mol)
1,O1-C2-O3-H15 1°; O1-C2-O4-N5 -4°; C2-O4-N5-C6 -79°; O4-N5-C6-N7 2°; C6-N7-O8-H17 -179°,0.00
2,O1-C2-O3-H15 -1°; O1-C2-O4-N5 -3°; C2-O4-N5-C6 98°; O4-N5-C6-N7 172°; C6-N7-O8-H17 -179°,1.17
3,O1-C2-O3-H15 175°; O1-C2-O4-N5 -10°; C2-O4-N5-C6 -76°; O4-N5-C6-N7 -2°; C6-N7-O8-H17 -177°,1.19
4,O1-C2-O3-H15 -180°; O1-C2-O4-N5 -179°; C2-O4-N5-C6 -111°; O4-N5-C6-N7 118°; C6-N7-O8-H17 178°,1.54
5,O1-C2-O3-H15 -2°; O1-C2-O4-N5 178°; C2-O4-N5-C6 -94°; O4-N5-C6-N7 22°; C6-N7-O8-H17 178°,2.03

O=C(O)O/N=C/[C@H]1O[C@H]1/N=N/c1[nH]nnc1OC(F)(F)F

conformer,shape,energy above the lowest (kcal/mol)
1,O1-C2-O3-H22 0°; O1-C2-O4-N5 -1°; C2-O4-N5-C6 178°; N5-C6-C7-O8 145°; O8-C9-N10-N11 -145°,0.00
2,O1-C2-O3-H22 -178°; O1-C2-O4-N5 11°; C2-O4-N5-C6 -143°; N5-C6-C7-O8 -111°; O8-C9-N10-N11 -147°; hydrogen bond N13-H···O1 1.92 Å,0.39
3,O1-C2-O3-H22 -180°; O1-C2-O4-N5 180°; C2-O4-N5-C6 179°; N5-C6-C7-O8 145°; O8-C9-N10-N11 -148°; hydrogen bond O3-H···N5 1.89 Å,0.62
4,O1-C2-O3-H22 0°; O1-C2-O4-N5 -180°; C2-O4-N5-C6 179°; N5-C6-C7-O8 145°; O8-C9-N10-N11 -148°,1.46
5,O1-C2-O3-H22 2°; O1-C2-O4-N5 6°; C2-O4-N5-C6 -168°; N5-C6-C7-O8 -111°; O8-C9-N10-N11 -22°; hydrogen bond N13-H···O1 2.07 Å,2.04

O=C(O)O/N=C/c1ccccc1F

conformer,shape,energy above the lowest (kcal/mol)
1,O1-C2-O3-H14 -180°; O1-C2-O4-N5 180°; C2-O4-N5-C6 -180°; N5-C6-C7-C8 0°; hydrogen bond O3-H···N5 1.86 Å,0.00
2,O1-C2-O3-H14 0°; O1-C2-O4-N5 0°; C2-O4-N5-C6 180°; N5-C6-C7-C8 0°,0.82
3,O1-C2-O3-H14 -180°; O1-C2-O4-N5 180°; C2-O4-N5-C6 -180°; N5-C6-C7-C8 180°; hydrogen bond O3-H···N5 1.85 Å,0.91
4,O1-C2-O3-H14 0°; O1-C2-O4-N5 -179°; C2-O4-N5-C6 179°; N5-C6-C7-C8 0°,2.33
5,O1-C2-O3-H14 -180°; O1-C2-O4-N5 0°; C2-O4-N5-C6 -180°; N5-C6-C7-C8 0°,2.65

19
O=C(O)O/N=C/c1ccccc1F conformer 1, 0.00 kcal/mol
O 1.852 -2.682 -4.108
C 1.163 -1.966 -3.461
O 0.100 -1.307 -3.899
O 1.462 -1.776 -2.125
N 0.569 -0.904 -1.481
C 0.904 -0.761 -0.256
C 0.124 0.103 0.625
C -1.009 0.807 0.197
C -1.712 1.615 1.074
C -1.297 1.735 2.400
C -0.179 1.048 2.849
C 0.508 0.248 1.954
F 1.590 -0.417 2.388
H -0.257 -0.805 -3.148
H 1.770 -1.281 0.137
H -1.326 0.709 -0.830
H -2.584 2.150 0.729
H -1.847 2.364 3.085
H 0.168 1.119 3.869

19
O=C(O)O/N=C/c1ccccc1F conformer 2, 0.82 kcal/mol
O -3.496 -0.047 2.229
C -3.727 -0.462 1.136
O -4.915 -0.878 0.681
O -2.867 -0.613 0.105
N -1.566 -0.199 0.462
C -0.797 -0.368 -0.545
C 0.614 -0.008 -0.426
C 1.161 0.514 0.753
C 2.503 0.844 0.822
C 3.329 0.660 -0.287
C 2.810 0.145 -1.467
C 1.466 -0.178 -1.511
F 0.966 -0.677 -2.654
H -5.528 -0.769 1.415
H -1.171 -0.772 -1.479
H 0.509 0.651 1.604
H 2.911 1.246 1.738
H 4.376 0.918 -0.233
H 3.421 -0.009 -2.344

19
O=C(O)O/N=C/c1ccccc1F conformer 3, 0.91 kcal/mol
O 4.499 -2.386 1.314
C 3.342 -2.235 1.095
O 2.406 -3.164 1.182
O 2.895 -0.982 0.712
N 1.510 -0.955 0.484
C 1.152 0.219 0.130
C -0.229 0.567 -0.179
C -0.505 1.889 -0.550
C -1.792 2.300 -0.859
C -2.838 1.387 -0.803
C -2.596 0.067 -0.438
C -1.305 -0.321 -0.135
F -1.098 -1.594 0.212
H 1.558 -2.749 0.945
H 1.898 1.005 0.052
H 0.314 2.594 -0.593
H -1.978 3.325 -1.143
H -3.845 1.696 -1.040
H -3.388 -0.665 -0.385

19
O=C(O)O/N=C/c1ccccc1F conformer 4, 2.33 kcal/mol
O 1.510 -1.089 4.796
C 0.798 -0.815 3.876
O -0.517 -0.598 3.944
O 1.309 -0.700 2.634
N 0.367 -0.356 1.633
C 0.988 -0.263 0.520
C 0.241 0.082 -0.687
C -1.139 0.320 -0.679
C -1.808 0.636 -1.849
C -1.111 0.720 -3.053
C 0.257 0.492 -3.088
C 0.903 0.179 -1.905
F 2.228 -0.041 -1.940
H -0.736 -0.709 4.876
H 2.057 -0.438 0.457
H -1.667 0.248 0.261
H -2.873 0.816 -1.827
H -1.634 0.965 -3.967
H 0.826 0.551 -4.003

O=C(O)O/N=C\c1ccccc1F

conformer,shape,energy above the lowest (kcal/mol)
1,O1-C2-O3-H14 180°; O1-C2-O4-N5 -180°; C2-O4-N5-C6 -180°; N5-C6-C7-C8 0°; hydrogen bond O3-H···N5 1.85 Å,0.00
2,O1-C2-O3-H14 1°; O1-C2-O4-N5 3°; C2-O4-N5-C6 -175°; N5-C6-C7-C8 -15°,2.79
3,O1-C2-O3-H14 -179°; O1-C2-O4-N5 179°; C2-O4-N5-C6 177°; N5-C6-C7-C8 130°; hydrogen bond O3-H···N5 1.86 Å,2.87
4,O1-C2-O3-H14 0°; O1-C2-O4-N5 -178°; C2-O4-N5-C6 -176°; N5-C6-C7-C8 -11°,3.78
5,O1-C2-O3-H14 0°; O1-C2-O4-N5 -2°; C2-O4-N5-C6 174°; N5-C6-C7-C8 129°,4.59

19
O=C(O)O/N=C\c1ccccc1F conformer 1, 0.00 kcal/mol
O 0.516 -0.058 -4.278
C 0.490 -0.938 -3.481
O 0.614 -2.227 -3.736
O 0.315 -0.616 -2.145
N 0.313 -1.746 -1.316
C 0.145 -1.472 -0.076
C -0.049 -0.209 0.633
C -0.095 1.074 0.063
C -0.293 2.193 0.859
C -0.448 2.066 2.235
C -0.407 0.811 2.828
C -0.209 -0.290 2.020
F -0.170 -1.499 2.606
H 0.555 -2.694 -2.883
H 0.151 -2.367 0.531
H 0.023 1.188 -0.999
H -0.326 3.170 0.399
H -0.602 2.941 2.849
H -0.523 0.672 3.892

19
O=C(O)O/N=C\c1ccccc1F conformer 2, 2.79 kcal/mol
O -3.486 0.609 -2.638
C -3.143 0.516 -1.502
O -3.947 0.476 -0.430
O -1.885 0.423 -1.012
N -0.930 0.515 -2.049
C 0.256 0.315 -1.608
C 0.788 0.010 -0.276
C 0.108 0.140 0.945
C 0.740 -0.157 2.144
C 2.060 -0.594 2.159
C 2.761 -0.727 0.968
C 2.116 -0.421 -0.213
F 2.808 -0.552 -1.357
H -4.845 0.528 -0.775
H 0.980 0.376 -2.409
H -0.912 0.479 0.950
H 0.196 -0.048 3.071
H 2.547 -0.829 3.095
H 3.788 -1.059 0.938

19
O=C(O)O/N=C\c1ccccc1F conformer 3, 2.87 kcal/mol
O -3.997 0.009 0.783
C -3.090 -0.156 1.529
O -3.184 -0.428 2.820
O -1.799 -0.067 1.037
N -0.829 -0.266 2.024
C 0.356 -0.234 1.547
C 0.766 -0.039 0.149
C 1.734 0.924 -0.152
C 2.139 1.144 -1.460
C 1.592 0.383 -2.489
C 0.653 -0.601 -2.211
C 0.260 -0.800 -0.900
F -0.601 -1.786 -0.636
H -2.280 -0.497 3.169
H 1.123 -0.328 2.306
H 2.153 1.512 0.653
H 2.877 1.901 -1.676
H 1.903 0.548 -3.510
H 0.224 -1.219 -2.985

19
O=C(O)O/N=C\c1ccccc1F conformer 4, 3.78 kcal/mol
O -0.022 -2.278 3.456
C -0.534 -2.484 2.395
O -1.200 -3.584 2.048
O -0.455 -1.556 1.420
N -1.144 -1.886 0.226
C -0.954 -0.995 -0.675
C -0.181 0.250 -0.706
C 0.413 0.897 0.389
C 1.106 2.087 0.220
C 1.230 2.662 -1.040
C 0.651 2.049 -2.143
C -0.040 0.869 -1.952
F -0.596 0.289 -3.030
H -1.173 -4.147 2.830
H -1.476 -1.254 -1.586
H 0.326 0.466 1.371
H 1.552 2.565 1.080
H 1.775 3.586 -1.167
H 0.723 2.463 -3.137

O=C(O)O/N=C/c1nnsn1

conformer,shape,energy above the lowest (kcal/mol)
1,O1-C2-O3-H12 180°; O1-C2-O4-N5 -180°; C2-O4-N5-C6 180°; N5-C6-C7-N8 0°; hydrogen bond O3-H···N5 1.88 Å,0.00
2,O1-C2-O3-H12 -180°; O1-C2-O4-N5 -180°; C2-O4-N5-C6 -180°; N5-C6-C7-N8 180°; hydrogen bond O3-H···N5 1.87 Å,0.04
3,O1-C2-O3-H12 0°; O1-C2-O4-N5 0°; C2-O4-N5-C6 180°; N5-C6-C7-N8 -180°,1.61
4,O1-C2-O3-H12 0°; O1-C2-O4-N5 1°; C2-O4-N5-C6 -179°; N5-C6-C7-N8 0°,2.01
5,O1-C2-O3-H12 0°; O1-C2-O4-N5 180°; C2-O4-N5-C6 180°; N5-C6-C7-N8 -179°,2.85

13
O=C(O)O/N=C/c1nnsn1 conformer 1, 0.00 kcal/mol
O 2.403 -2.631 1.979
C 2.049 -1.671 1.381
O 2.805 -0.652 1.015
O 0.709 -1.578 1.015
N 0.424 -0.408 0.320
C -0.811 -0.364 0.004
C -1.313 0.789 -0.734
N -0.500 1.829 -1.109
N -1.165 2.730 -1.748
S -2.754 2.261 -1.860
N -2.589 0.865 -1.068
H 2.246 -0.014 0.540
H -1.503 -1.155 0.265

13
O=C(O)O/N=C/c1nnsn1 conformer 2, 0.04 kcal/mol
O 2.616 -3.146 0.134
C 2.105 -2.111 0.400
O 2.494 -1.263 1.335
O 0.981 -1.721 -0.324
N 0.481 -0.490 0.087
C -0.545 -0.169 -0.599
C -1.219 1.095 -0.321
N -2.318 1.419 -1.071
N -2.808 2.562 -0.714
S -1.893 3.173 0.521
N -0.843 1.956 0.609
H 1.887 -0.504 1.327
H -0.939 -0.801 -1.385

13
O=C(O)O/N=C/c1nnsn1 conformer 3, 1.61 kcal/mol
O 0.453 3.089 0.030
C -0.636 2.655 0.229
O -1.747 3.356 0.475
O -1.021 1.351 0.254
N 0.066 0.499 0.005
C -0.354 -0.705 0.048
C 0.591 -1.794 -0.184
N 0.115 -3.078 -0.136
N 1.057 -3.937 -0.362
S 2.471 -3.118 -0.621
N 1.877 -1.634 -0.442
H -1.483 4.282 0.456
H -1.387 -0.964 0.249

13
O=C(O)O/N=C/c1nnsn1 conformer 4, 2.01 kcal/mol
O -0.811 0.566 -2.924
C 0.339 0.408 -2.665
O 1.366 0.444 -3.520
O 0.892 0.154 -1.449
N -0.092 0.076 -0.451
C 0.493 -0.150 0.660
C -0.306 -0.280 1.874
N -1.675 -0.173 1.879
N -2.149 -0.323 3.068
S -0.894 -0.589 4.129
N 0.287 -0.509 3.032
H 0.983 0.626 -4.384
H 1.568 -0.251 0.750